## Computed geometry and vibrations (isolated molecules, Å, at the energy minimum)

### N#Cc1ccc(/C=C/C(=O)CF)cc1, C11H8FNO

Frequencies (harmonic, cm-1): 21, 48, 66, 70, 105, 141, 144, 207, 231, 287, 386, 405, 450, 477, 526, 539, 552, 574, 584, 657, 731, 740, 833, 847, 849, 881, 928, 977, 992, 1017, 1028, 1038, 1090, 1130, 1187, 1197, 1226, 1230, 1267, 1307, 1327, 1343, 1361, 1391, 1442, 1483, 1546, 1603, 1656, 1662, 1750, 2280, 3073, 3133, 3159, 3190, 3198, 3212, 3214, 3219
Zero-point energy: 426 kJ/mol
Entropy at 298.15 K (vibrations below 60 cm^-1 counted as 60): 478.5 J/(mol K)
Rotational constants (GHz): 2.248, 0.243, 0.220

22
N#Cc1ccc(/C=C/C(=O)CF)cc1 C11H8FNO
N 3.226 -4.363 2.372
C 2.515 -3.561 1.933
C 1.632 -2.571 1.389
C 2.157 -1.416 0.801
C 1.304 -0.464 0.272
C -0.085 -0.643 0.318
C -1.026 0.328 -0.234
C -0.722 1.517 -0.777
C -1.805 2.371 -1.304
O -2.981 2.069 -1.268
C -1.437 3.697 -1.940
F -0.081 3.956 -1.870
C -0.593 -1.804 0.910
C 0.252 -2.764 1.445
H 3.227 -1.278 0.760
H 1.722 0.421 -0.185
H -2.076 0.056 -0.202
H 0.290 1.887 -0.851
H -1.973 4.495 -1.429
H -1.733 3.676 -2.988
H -1.664 -1.952 0.948
H -0.147 -3.658 1.901

### CO[C@]1(NC(C)=O)C[C@H](N)CS1, C7H14N2O2S

Frequencies (harmonic, cm-1): 23, 56, 70, 84, 119, 131, 163, 198, 255, 270, 299, 330, 349, 380, 413, 418, 431, 487, 556, 583, 645, 659, 760, 797, 832, 854, 861, 932, 941, 990, 1014, 1042, 1057, 1065, 1084, 1123, 1154, 1182, 1192, 1213, 1235, 1260, 1272, 1290, 1340, 1356, 1403, 1422, 1469, 1471, 1478, 1489, 1494, 1502, 1509, 1517, 1661, 1764, 3019, 3046, 3057, 3060, 3080, 3094, 3120, 3136, 3154, 3156, 3158, 3502, 3594, 3652
Zero-point energy: 573 kJ/mol
Entropy at 298.15 K (vibrations below 60 cm^-1 counted as 60): 484.3 J/(mol K)
Rotational constants (GHz): 1.325, 0.571, 0.564

26
CO[C@]1(NC(C)=O)C[C@H](N)CS1 C7H14N2O2S
C 1.791 0.628 1.674
O 1.241 -0.317 0.775
C 0.172 0.140 -0.004
N -0.883 0.703 0.816
C -1.637 -0.038 1.685
C -2.739 0.728 2.378
O -1.449 -1.222 1.876
C -0.269 -1.034 -0.880
C 0.582 -1.036 -2.141
N 1.905 -1.567 -1.860
C 0.544 0.413 -2.644
S 0.699 1.474 -1.177
H 2.661 0.154 2.114
H 1.080 0.884 2.460
H 2.099 1.535 1.147
H -1.148 1.655 0.636
H -3.689 0.445 1.928
H -2.621 1.807 2.306
H -2.761 0.430 3.423
H -0.178 -1.956 -0.314
H -1.315 -0.881 -1.147
H 0.118 -1.674 -2.897
H 2.300 -1.116 -1.045
H 2.529 -1.416 -2.641
H -0.399 0.627 -3.147
H 1.367 0.635 -3.321

### CO[C@]1(NC(C)=O)C[C@@H](N)CS1, C7H14N2O2S

Frequencies (harmonic, cm-1): 44, 70, 89, 111, 141, 160, 178, 222, 259, 284, 307, 329, 346, 371, 398, 442, 457, 460, 484, 560, 621, 657, 720, 774, 839, 859, 899, 914, 971, 997, 1036, 1054, 1060, 1084, 1133, 1142, 1157, 1173, 1187, 1212, 1242, 1264, 1281, 1301, 1361, 1370, 1405, 1425, 1464, 1472, 1479, 1484, 1494, 1506, 1524, 1537, 1659, 1742, 3029, 3051, 3057, 3059, 3078, 3102, 3124, 3133, 3138, 3153, 3154, 3491, 3582, 3640
Zero-point energy: 574 kJ/mol
Entropy at 298.15 K (vibrations below 60 cm^-1 counted as 60): 474.9 J/(mol K)
Rotational constants (GHz): 1.051, 0.694, 0.553

26
CO[C@]1(NC(C)=O)C[C@@H](N)CS1 C7H14N2O2S
C -0.512 -1.247 2.612
O -1.063 -1.315 1.309
C -0.563 -0.393 0.371
N -1.257 -0.815 -0.824
C -1.166 -0.188 -2.027
C -2.124 -0.683 -3.081
O -0.370 0.710 -2.248
C 0.961 -0.417 0.201
C 1.587 0.790 0.884
N 2.969 0.946 0.461
C 0.657 1.963 0.561
S -1.011 1.338 0.857
H 0.547 -1.507 2.612
H -1.058 -1.978 3.201
H -0.645 -0.253 3.039
H -2.002 -1.469 -0.662
H -1.574 -0.839 -4.005
H -2.632 -1.603 -2.798
H -2.865 0.094 -3.259
H 1.181 -0.355 -0.863
H 1.353 -1.361 0.577
H 1.587 0.645 1.966
H 3.399 1.733 0.929
H 3.007 1.135 -0.534
H 0.757 2.249 -0.486
H 0.837 2.822 1.205

### C#C/C=C(/c1ccccc1)C1CC1, C13H12

Frequencies (harmonic, cm-1): 42, 63, 84, 102, 131, 201, 239, 258, 337, 410, 412, 422, 458, 504, 612, 616, 626, 643, 659, 706, 738, 770, 803, 822, 857, 875, 896, 934, 962, 979, 990, 1005, 1018, 1051, 1057, 1062, 1081, 1104, 1125, 1130, 1173, 1201, 1203, 1226, 1284, 1304, 1337, 1356, 1423, 1474, 1480, 1515, 1532, 1620, 1646, 1648, 2150, 3141, 3144, 3153, 3174, 3180, 3186, 3195, 3201, 3209, 3230, 3246, 3463
Zero-point energy: 538 kJ/mol
Entropy at 298.15 K (vibrations below 60 cm^-1 counted as 60): 449.9 J/(mol K)
Rotational constants (GHz): 1.574, 0.515, 0.418

25
C#C/C=C(/c1ccccc1)C1CC1 C13H12
C -2.791 -0.287 -3.249
C -2.303 -0.341 -2.144
C -1.777 -0.423 -0.826
C -0.574 0.070 -0.461
C -0.111 -0.043 0.938
C 0.736 0.931 1.477
C 1.155 0.857 2.799
C 0.749 -0.201 3.605
C -0.077 -1.187 3.075
C -0.500 -1.110 1.755
C 0.288 0.791 -1.441
C 1.738 0.421 -1.585
C 0.766 0.084 -2.679
H -3.212 -0.233 -4.221
H -2.416 -0.886 -0.085
H 1.062 1.753 0.856
H 1.802 1.625 3.200
H 1.082 -0.263 4.631
H -0.381 -2.024 3.687
H -1.116 -1.899 1.347
H 0.050 1.841 -1.566
H 2.450 1.214 -1.755
H 2.098 -0.391 -0.970
H 0.477 -0.949 -2.792
H 0.805 0.650 -3.596

### C=C[C@H]1CCC[C@@H](CN)C1, C9H17N

Frequencies (harmonic, cm-1): 70, 92, 116, 144, 188, 252, 272, 284, 336, 373, 399, 433, 478, 501, 545, 678, 795, 833, 844, 872, 887, 913, 933, 951, 964, 982, 1020, 1037, 1070, 1091, 1104, 1119, 1121, 1148, 1170, 1218, 1238, 1279, 1293, 1299, 1314, 1321, 1331, 1362, 1376, 1381, 1386, 1395, 1402, 1406, 1465, 1485, 1487, 1494, 1497, 1507, 1664, 1692, 2980, 2993, 3005, 3007, 3015, 3022, 3027, 3062, 3065, 3072, 3074, 3078, 3127, 3142, 3233, 3502, 3590
Zero-point energy: 654 kJ/mol
Entropy at 298.15 K (vibrations below 60 cm^-1 counted as 60): 420.5 J/(mol K)
Rotational constants (GHz): 1.815, 0.862, 0.623

27
C=C[C@H]1CCC[C@@H](CN)C1 C9H17N
C 1.484 3.226 0.938
C 1.120 1.984 1.253
C 0.891 0.884 0.265
C 1.845 -0.287 0.513
C 1.593 -1.430 -0.463
C 0.142 -1.891 -0.407
C -0.829 -0.741 -0.660
C -2.272 -1.239 -0.586
N -3.322 -0.280 -0.910
C -0.560 0.396 0.320
H 1.641 3.518 -0.092
H 1.634 3.981 1.696
H 0.971 1.723 2.297
H 1.083 1.278 -0.739
H 2.877 0.060 0.443
H 1.699 -0.645 1.538
H 1.825 -1.094 -1.478
H 2.263 -2.263 -0.246
H -0.032 -2.690 -1.131
H -0.065 -2.311 0.583
H -0.655 -0.364 -1.677
H -2.383 -2.092 -1.258
H -2.464 -1.613 0.423
H -3.166 0.117 -1.828
H -3.317 0.491 -0.256
H -0.777 0.045 1.337
H -1.227 1.239 0.125

### C=C[C@H]1C[C@H]1c1ccc(N)cc1, C11H13N

Frequencies (harmonic, cm-1): 31, 57, 102, 151, 184, 268, 272, 308, 356, 362, 408, 417, 487, 524, 564, 638, 652, 702, 706, 754, 812, 830, 835, 847, 854, 913, 928, 954, 973, 989, 1005, 1018, 1034, 1067, 1088, 1098, 1132, 1143, 1191, 1197, 1225, 1261, 1302, 1318, 1321, 1352, 1357, 1405, 1463, 1473, 1497, 1562, 1629, 1657, 1675, 1690, 3140, 3142, 3144, 3154, 3166, 3167, 3167, 3184, 3187, 3233, 3238, 3564, 3666
Zero-point energy: 557 kJ/mol
Entropy at 298.15 K (vibrations below 60 cm^-1 counted as 60): 434.1 J/(mol K)
Rotational constants (GHz): 1.898, 0.543, 0.476

25
C=C[C@H]1C[C@H]1c1ccc(N)cc1 C11H13N
C 0.902 1.537 -3.142
C 0.813 1.408 -1.818
C 1.958 1.127 -0.938
C 1.995 1.742 0.443
C 1.771 0.269 0.303
C 0.449 -0.342 0.614
C -0.329 0.090 1.684
C -1.554 -0.500 1.973
C -2.037 -1.546 1.189
N -3.242 -2.182 1.506
C -1.261 -1.990 0.115
C -0.041 -1.393 -0.164
H 1.851 1.437 -3.654
H 0.031 1.747 -3.744
H -0.153 1.507 -1.336
H 2.909 1.021 -1.443
H 2.944 2.090 0.819
H 1.142 2.347 0.717
H 2.625 -0.356 0.535
H 0.028 0.901 2.306
H -2.138 -0.149 2.815
H -3.692 -2.620 0.719
H -3.889 -1.601 2.012
H -1.620 -2.803 -0.502
H 0.539 -1.739 -1.010